**Conformers of CC(=O)NC#CCCO (computed, isolated molecules, atoms numbered as in the SMILES, hydrogens last, machine-learned potential, ±0.4 kJ/mol)**

conformer: shape | energy above the lowest (kJ/mol)
1: C1-C2-N4-C5 0°; C6-C7-C8-O9 59°; C7-C8-O9-H18 -56° | 0.0
2: C1-C2-N4-C5 1°; C6-C7-C8-O9 -60°; C7-C8-O9-H18 56° | 0.3
3: C1-C2-N4-C5 -1°; C6-C7-C8-O9 60°; C7-C8-O9-H18 -56° | 2.6
4: C1-C2-N4-C5 0°; C6-C7-C8-O9 180°; C7-C8-O9-H18 -180° | 4.4
5: C1-C2-N4-C5 0°; C6-C7-C8-O9 179°; C7-C8-O9-H18 178° | 4.5